**Proton affinities (computed, isolated molecules, 298.15 K, ±0.6 kcal/mol)**

**CC(C)C(C(N)=O)(N(C)C12CCC1CSC2)S(N)(=O)=O**

| ion formed | atom | proton affinity (kcal/mol) |
| --- | --- | --- |
| CC(C)C(C(N)=O)([NH+](C)C12CCC1CSC2)S(N)(=O)=O | N | 225.6 |
| CC(C)C(C(N)=O)(N(C)C12CCC1C[SH+]C2)S(N)(=O)=O | S | 215.2 |

**CC(C)C(C)S(=O)(=O)c1c[nH]c([N+](=O)[O-])c1**

| ion formed | atom | proton affinity (kcal/mol) |
| --- | --- | --- |
| CC(C)C(C)S(=O)(=[OH+])c1c[nH]c([N+](=O)[O-])c1 | O | 198.5 |

**CC(C)C(CO)(Oc1nc(NN)ns1)C(N)=O**

| ion formed | atom | proton affinity (kcal/mol) |
| --- | --- | --- |
| CC(C)C(CO)(Oc1nc(NN)[nH+]s1)C(N)=O | N | 226.3 |
| CC(C)C(CO)(Oc1[nH+]c(NN)ns1)C(N)=O | N | 226.2 |
| CC(C)C(CO)(Oc1nc(NN)ns1)C(N)=[OH+] | O | 222.4 |
| CC(C)C(CO)(Oc1nc(N[NH3+])ns1)C(N)=O | N | 218.9 |
| CC(C)C(CO)(Oc1nc([NH2+]N)ns1)C(N)=O | N | 209.5 |